Calculated tautomers (isolated molecules, 298.15 K, ±0.4 to 0.8 kcal/mol)

tautomer A                        tautomer B                         ΔH (A to B) (kcal/mol)  ΔG (A to B) (kcal/mol)
C#Cc1ncc(S(C)(=O)=O)[nH]1         C#Cc1nc(S(C)(=O)=O)c[nH]1          -0.9                    -0.9
N=C(O)c1cnccc1C1CC1               NC(=O)c1cnccc1C1CC1                -11.9                   -12.3
Cc1cccc(C(O)=NCCc2ccccc2)c1       Cc1cccc(C(=O)NCCc2ccccc2)c1        -13.4                   -13.9
C=C(O)OC1CCC(CO)CC1               CC(=O)OC1CCC(CO)CC1                -27.8                   -28.6
C=C(O)NC(C)(C)CCl                 CC(=O)NC(C)(C)CCl                  -26.4                   -27.5
CC(O)=NC(C)(C)CCl                 CC(=O)NC(C)(C)CCl                  -15.6                   -16.0
C=C(O)C=C(O)OCC                   CCOC(=O)CC(C)=O                    -29.8                   -30.5
CCOC(O)=CC(C)=O                   CCOC(=O)CC(C)=O                    -6.6                    -7.7
C=C(O)CC(=O)OCC                   CCOC(=O)CC(C)=O                    -9.2                    -10.4
CCOC(=O)C=C(C)O                   CCOC(=O)CC(C)=O                    3.1                     1.7
C=Cc1ccc2c(c1)N=CC2=[N+]([O-])O   C=Cc1ccc2c([N+](=O)[O-])c[nH]c2c1  -16.1                   -15.9
C=Cc1ccc2c(c1)N=CC2[N+](=O)[O-]   C=Cc1ccc2c([N+](=O)[O-])c[nH]c2c1  -15.3                   -15.0
C=C(O)N=Cc1ccncc1                 CC(=O)N=Cc1ccncc1                  -13.9                   -14.7
Cc1cccc(NC=C(N)O)c1               Cc1cccc(NCC(N)=O)c1                -20.9                   -20.9
Cc1cccc(N=CC(N)O)c1               Cc1cccc(NCC(N)=O)c1                -21.6                   -21.6
Cc1cccc(NCC(=N)O)c1               Cc1cccc(NCC(N)=O)c1                -12.3                   -12.4
C=C(O)OCCCF                       CC(=O)OCCCF                        -25.8                   -26.3
C=C(O)OC1CC(=[N+]([O-])O)C(=O)O1  CC(=O)OC1CC([N+](=O)[O-])C(=O)O1   -30.9                   -31.7
C=C(O)OC1CC([N+](=O)[O-])C(=O)O1  CC(=O)OC1CC([N+](=O)[O-])C(=O)O1   -26.2                   -26.2
CC(=O)OC1CC([N+](=O)[O-])=C(O)O1  CC(=O)OC1CC([N+](=O)[O-])C(=O)O1   -10.7                   -10.8
C=C(O)OC1CC([N+](=O)[O-])=C(O)O1  CC(=O)OC1CC([N+](=O)[O-])C(=O)O1   -35.2                   -36.0